**Conformers, computed (gas phase, atoms numbered as in the SMILES, hydrogens last, from a machine-learned potential, ±0.4 kJ/mol)**

CN(C)c1ccc(CF)s1:

conformer  shape                                ΔE (kJ/mol)
1          C1-N2-C4-C5 152°; C6-C7-C8-F9 106°   0.0
2          C1-N2-C4-C5 152°; C6-C7-C8-F9 -103°  0.0

O=S(=O)(N[C@@H]1CN[C@@H]2CCCC[C@@]23CCCCCC[C@H]13)C1CCC1:

conformer  shape                                                                                                                                                                                                                   ΔE (kJ/mol)
1          O1-S2-N4-C5 -50°; S2-N4-C5-C6 -105°; O1-S2-C21-C22 -177°; N4 on C5 axial; C9 on C8 equatorial; C12 on C13 axial; C14 on C13 equatorial; C19 on C20 equatorial; N7 on C8 axial; C14 on C13 axial; C20 on C13 equatorial  0.0
2          O1-S2-N4-C5 7°; S2-N4-C5-C6 -77°; O1-S2-C21-C22 63°; N4 on C5 axial; C9 on C8 equatorial; C12 on C13 axial; C14 on C13 equatorial; C19 on C20 equatorial; N7 on C8 axial; C14 on C13 axial; C20 on C13 equatorial       1.8
3          O1-S2-N4-C5 17°; S2-N4-C5-C6 -81°; O1-S2-C21-C22 -51°; N4 on C5 axial; C9 on C8 equatorial; C12 on C13 axial; C14 on C13 equatorial; C19 on C20 equatorial; N7 on C8 axial; C14 on C13 axial; C20 on C13 equatorial     8.9
4          O1-S2-N4-C5 5°; S2-N4-C5-C6 -89°; O1-S2-C21-C22 58°                                                                                                                                                                     30.0
5          O1-S2-N4-C5 155°; S2-N4-C5-C6 -87°; O1-S2-C21-C22 43°                                                                                                                                                                   32.6

O=C[C@@H]1CC[C@@H](C(F)(F)F)[C@@H](Br)C1:

conformer  shape                                                                                            ΔE (kJ/mol)
1          O1-C2-C3-C4 122°; C5-C6-C7-F8 50°; C2 on C3 equatorial; C7 on C6 equatorial; Br12 on C11 axial   0.0
2          O1-C2-C3-C4 -120°; C5-C6-C7-F8 50°; C2 on C3 equatorial; C7 on C6 equatorial; Br12 on C11 axial  6.2
3          O1-C2-C3-C4 125°; C5-C6-C7-F8 -43°; C2 on C3 axial; C7 on C6 axial; Br12 on C11 equatorial       14.0
4          O1-C2-C3-C4 118°; C5-C6-C7-F8 179°                                                               22.0
5          O1-C2-C3-C4 -8°; C5-C6-C7-F8 58°                                                                 27.0

O=C[C@@H]1CC[C@H](C(F)(F)F)[C@H](Br)C1:

conformer  shape                                                                                          ΔE (kJ/mol)
1          O1-C2-C3-C4 -15°; C5-C6-C7-F8 69°; C2 on C3 axial; C7 on C6 equatorial; Br12 on C11 axial      0.0
2          O1-C2-C3-C4 -168°; C5-C6-C7-F8 70°; C2 on C3 axial; C7 on C6 equatorial; Br12 on C11 axial     8.6
3          O1-C2-C3-C4 -1°; C5-C6-C7-F8 43°; C2 on C3 equatorial; C7 on C6 axial; Br12 on C11 equatorial  11.8
4          O1-C2-C3-C4 122°; C5-C6-C7-F8 -178°                                                            21.7

C=C[C@@H]1CC[C@@]2(F)CCC[C@@H](C(C)=O)[C@@H]12:

conformer  shape                                                                                                                  ΔE (kJ/mol)
1          C1-C2-C3-C4 -127°; C10-C11-C12-C13 -159°; C5 on C6 equatorial; F7 on C6 axial; C12 on C11 equatorial; C3 on C15 axial  0.0
2          C1-C2-C3-C4 -111°; C10-C11-C12-C13 10°; C5 on C6 equatorial; F7 on C6 axial; C12 on C11 equatorial; C3 on C15 axial    8.0
3          C1-C2-C3-C4 114°; C10-C11-C12-C13 32°; C5 on C6 equatorial; F7 on C6 axial; C12 on C11 equatorial; C3 on C15 axial     12.9
4          C1-C2-C3-C4 -124°; C10-C11-C12-C13 -81°                                                                                15.6

C=C[C@@H]1CC[C@@]2(F)CCC[C@H](C(C)=O)[C@@H]12:

conformer  shape                                                                                                                      ΔE (kJ/mol)
1          C1-C2-C3-C4 -127°; C10-C11-C12-C13 -172°; C5 on C6 equatorial; F7 on C6 axial; C12 on C11 axial; C3 on C15 axial           0.0
2          C1-C2-C3-C4 -125°; C10-C11-C12-C13 -47°; C5 on C6 axial; F7 on C6 equatorial; C12 on C11 equatorial; C3 on C15 equatorial  0.4
3          C1-C2-C3-C4 -121°; C10-C11-C12-C13 95°                                                                                     4.3
4          C1-C2-C3-C4 106°; C10-C11-C12-C13 -81°; C5 on C6 axial; F7 on C6 equatorial; C12 on C11 equatorial; C3 on C15 equatorial   7.5